# Vibrations (computed, isolated molecules, harmonic)

## C=C[C@@H](CCl)C[C@H](C=C)CF, C9H14ClF

Harmonic vibrations (cm^-1): 31, 54, 72, 78, 92, 114, 174, 187, 224, 274, 312, 325, 361, 378, 457, 498, 632, 670, 712, 784, 820, 846, 899, 940, 946, 950, 963, 998, 1025, 1027, 1055, 1068, 1109, 1134, 1159, 1182, 1201, 1253, 1270, 1289, 1292, 1318, 1322, 1341, 1355, 1374, 1396, 1417, 1462, 1466, 1489, 1492, 1525, 1690, 1692, 3028, 3033, 3053, 3064, 3080, 3102, 3116, 3129, 3139, 3142, 3148, 3154, 3234, 3234
Zero-point energy: 5.756 eV
Entropy at 298.15 K (vibrations below 60 cm^-1 counted as 60): 478.1 J/(mol K)
Rotational constants (GHz): 1.037, 0.552, 0.474

## C=C[C@@H](CF)C[C@H](C=C)CF, C9H14F2

Harmonic vibrations (cm^-1): 32, 59, 74, 75, 103, 120, 179, 207, 224, 280, 316, 334, 366, 413, 486, 512, 633, 682, 714, 823, 859, 922, 940, 946, 952, 977, 999, 1026, 1027, 1053, 1062, 1102, 1134, 1145, 1169, 1198, 1233, 1267, 1278, 1295, 1317, 1319, 1325, 1352, 1375, 1397, 1418, 1423, 1464, 1467, 1494, 1518, 1525, 1692, 1693, 3030, 3033, 3044, 3054, 3064, 3105, 3109, 3116, 3129, 3140, 3143, 3156, 3234, 3235
Zero-point energy: 5.802 eV
Entropy at 298.15 K (vibrations below 60 cm^-1 counted as 60): 469.7 J/(mol K)
Rotational constants (GHz): 1.222, 0.646, 0.588

## C=C[C@@H](CF)C[C@H](C=C)COC, C10H17FO

Harmonic vibrations (cm^-1): 37, 45, 67, 74, 90, 108, 115, 146, 190, 224, 260, 270, 307, 310, 356, 362, 422, 475, 514, 632, 690, 732, 822, 856, 918, 937, 938, 952, 978, 995, 1019, 1027, 1042, 1055, 1097, 1118, 1134, 1165, 1170, 1192, 1203, 1223, 1246, 1270, 1278, 1285, 1316, 1319, 1326, 1358, 1376, 1394, 1416, 1421, 1465, 1465, 1481, 1488, 1500, 1513, 1517, 1533, 1692, 1696, 2983, 2995, 3020, 3026, 3043, 3044, 3050, 3056, 3085, 3104, 3124, 3139, 3139, 3144, 3156, 3232, 3236
Zero-point energy: 6.894 eV
Entropy at 298.15 K (vibrations below 60 cm^-1 counted as 60): 505.1 J/(mol K)
Rotational constants (GHz): 1.043, 0.534, 0.454